Conformers, calculated (isolated molecules, atoms numbered as in the SMILES, hydrogens last, machine-learned potential, ±0.4 kJ/mol)

CO[C@@](Cl)(C[C@@H](C)c1ccccc1)c1nnon1

| conformer | shape | relative energy (kJ/mol) |
| --- | --- | --- |
| 1 | C1-O2-C3-Cl4 65°; O2-C3-C5-C6 -168°; C3-C5-C6-C7 179°; C5-C6-C8-C9 121°; O2-C3-C14-N15 129° | 0.00 |
| 2 | C1-O2-C3-Cl4 55°; O2-C3-C5-C6 50°; C3-C5-C6-C7 -82°; C5-C6-C8-C9 70°; O2-C3-C14-N15 -178° | 6.97 |
| 3 | C1-O2-C3-Cl4 -64°; O2-C3-C5-C6 48°; C3-C5-C6-C7 65°; C5-C6-C8-C9 -67°; O2-C3-C14-N15 -172° | 7.19 |
| 4 | C1-O2-C3-Cl4 -69°; O2-C3-C5-C6 55°; C3-C5-C6-C7 98°; C5-C6-C8-C9 -57°; O2-C3-C14-N15 176° | 8.32 |
| 5 | C1-O2-C3-Cl4 52°; O2-C3-C5-C6 -48°; C3-C5-C6-C7 167°; C5-C6-C8-C9 118°; O2-C3-C14-N15 180° | 9.25 |

CO[C@@](Cl)(C[C@H](C)c1ccccc1)c1nnon1

| conformer | shape | relative energy (kJ/mol) |
| --- | --- | --- |
| 1 | C1-O2-C3-Cl4 55°; O2-C3-C5-C6 49°; C3-C5-C6-C7 -176°; C5-C6-C8-C9 59°; O2-C3-C14-N15 -180° | 0.00 |
| 2 | C1-O2-C3-Cl4 -67°; O2-C3-C5-C6 53°; C3-C5-C6-C7 -161°; C5-C6-C8-C9 69°; O2-C3-C14-N15 -173° | 2.96 |
| 3 | C1-O2-C3-Cl4 65°; O2-C3-C5-C6 -168°; C3-C5-C6-C7 -58°; C5-C6-C8-C9 -112°; O2-C3-C14-N15 -68° | 10.49 |
| 4 | C1-O2-C3-Cl4 51°; O2-C3-C5-C6 -67°; C3-C5-C6-C7 -175°; C5-C6-C8-C9 -118°; O2-C3-C14-N15 178° | 10.86 |
| 5 | C1-O2-C3-Cl4 60°; O2-C3-C5-C6 71°; C3-C5-C6-C7 -64°; C5-C6-C8-C9 -110°; O2-C3-C14-N15 -32° | 14.34 |

CC(=O)O[C@@H](F)Cc1ccccc1

| conformer | shape | relative energy (kJ/mol) |
| --- | --- | --- |
| 1 | C1-C2-O4-C5 -178°; C2-O4-C5-F6 88°; O4-C5-C7-C8 69°; C5-C7-C8-C9 -95° | 0.00 |
| 2 | C1-C2-O4-C5 -177°; C2-O4-C5-F6 81°; O4-C5-C7-C8 177°; C5-C7-C8-C9 81° | 2.80 |
| 3 | C1-C2-O4-C5 -176°; C2-O4-C5-F6 82°; O4-C5-C7-C8 -57°; C5-C7-C8-C9 96° | 4.39 |
| 4 | C1-C2-O4-C5 -176°; C2-O4-C5-F6 153°; O4-C5-C7-C8 177°; C5-C7-C8-C9 87° | 5.23 |

O/N=C(/Cc1ccccc1)B(O)O

| conformer | shape | relative energy (kJ/mol) |
| --- | --- | --- |
| 1 | H14-O1-N2-C3 179°; N2-C3-C4-C5 -105°; C3-C4-C5-C6 71°; N2-C3-B11-O12 -171°; C3-B11-O12-H22 -180°; hydrogen bond O13-H···O1 1.90 Å | 0.00 |
| 2 | H14-O1-N2-C3 -3°; N2-C3-C4-C5 -107°; C3-C4-C5-C6 62°; N2-C3-B11-O12 8°; C3-B11-O12-H22 -179°; hydrogen bond O1-H···O12 1.84 Å | 38.69 |
| 3 | H14-O1-N2-C3 3°; N2-C3-C4-C5 105°; C3-C4-C5-C6 113°; N2-C3-B11-O12 -9°; C3-B11-O12-H22 178°; hydrogen bond O1-H···O12 1.84 Å | 38.81 |

COCC/C(=N/O)c1ccco1

| conformer | shape | relative energy (kJ/mol) |
| --- | --- | --- |
| 1 | C1-O2-C3-C4 179°; O2-C3-C4-C5 178°; C3-C4-C5-N6 103°; C5-N6-O7-H20 -179°; C4-C5-C8-C9 177° | 0.00 |
| 2 | C1-O2-C3-C4 -180°; O2-C3-C4-C5 180°; C3-C4-C5-N6 1°; C5-N6-O7-H20 180°; C4-C5-C8-C9 -180° | 0.86 |
| 3 | C1-O2-C3-C4 67°; O2-C3-C4-C5 52°; C3-C4-C5-N6 -109°; C5-N6-O7-H20 179°; C4-C5-C8-C9 -173° | 2.26 |
| 4 | C1-O2-C3-C4 75°; O2-C3-C4-C5 176°; C3-C4-C5-N6 103°; C5-N6-O7-H20 -179°; C4-C5-C8-C9 177° | 4.05 |

C=C[C@@H](OC/C=C/N(C)C)C(F)F

| conformer | shape | relative energy (kJ/mol) |
| --- | --- | --- |
| 1 | C1-C2-C3-O4 123°; C2-C3-O4-C5 -73°; C3-O4-C5-C6 -64°; O4-C5-C6-C7 115°; C6-C7-N8-C9 -8° | 0.00 |
| 2 | C1-C2-C3-O4 122°; C2-C3-O4-C5 -75°; C3-O4-C5-C6 -68°; O4-C5-C6-C7 118°; C6-C7-N8-C9 149° | 0.19 |
| 3 | C1-C2-C3-O4 -7°; C2-C3-O4-C5 -83°; C3-O4-C5-C6 -71°; O4-C5-C6-C7 112°; C6-C7-N8-C9 -8° | 2.40 |
| 4 | C1-C2-C3-O4 -6°; C2-C3-O4-C5 -89°; C3-O4-C5-C6 171°; O4-C5-C6-C7 106°; C6-C7-N8-C9 -8° | 3.44 |
| 5 | C1-C2-C3-O4 125°; C2-C3-O4-C5 -72°; C3-O4-C5-C6 -67°; O4-C5-C6-C7 118°; C6-C7-N8-C9 148° | 4.97 |